Tautomeric equilibria (calculated, gas phase, 298.15 K, ±0.4 kcal/mol)

tautomer A: tautomer B | ΔH (A to B) (kcal/mol) | ΔG (A to B) (kcal/mol) | B at equilibrium (%)
- Oc1ncc(Cl)cn1: O=c1ncc(Cl)c[nH]1 | 4.4 | 4.0 | <1
- CC(=O)c1cc(F)on1: C=C(O)c1cc(F)on1 | 9.4 | 10.3 | <1
- NCn1nnnc1NN: NCn1nn[nH]c1=NN | 7.3 | 6.6 | <1
- NCn1nnnc1NN: NCn1[nH]nnc1=NN | 25.5 | 25.7 | <1
- NCn1nnnc1NN: N=NC1=NNNN1CN | 49.7 | 49.7 | <1
- O=CCCCC1CC1: OC=CCCC1CC1 | 7.5 | 8.2 | <1
- COC(=O)C(C)N=O: COC(=O)C(C)=NO | -17.4 | -17.0 | >99
- O=[N+]([O-])C1CCOC1: [O-][N+](O)=C1CCOC1 | 11.6 | 11.4 | <1